Distorted molecules, calculated positions (bohr), displacements from the relaxed shape (bohr), forces (hartree/bohr, ±0.00018) and work on the way back, half of force times distance (hartree). Atoms in the order of the SMILES, hydrogens last

CN(/C=C/C(C)(C)C)C[C@@H]1CO1

{"atoms": ["C", "N", "C", "C", "C", "C", "C", "C", "C", "C", "C", "O", "H", "H", "H", "H", "H", "H", "H", "H", "H", "H", "H", "H", "H", "H", "H", "H", "H", "H", "H"],
 "positions": [[1.518, -3.919, -2.192], [1.447, -2.921, 0.429], [1.078, -0.439, 0.728], [1.034, 1.278, -1.179], [0.921, 4.142, -0.761], [3.327, 5.382, -1.759], [0.452, 4.88, 2.019], [-1.382, 5.211, -2.421], [0.075, -4.487, 2.15], [-2.723, -4.743, 1.649], [-4.193, -6.995, 2.433], [-3.424, -6.554, -0.139], [3.023, -3.12, -3.107], [1.847, -6.024, -2.038], [-0.254, -3.573, -3.202], [0.867, 0.227, 2.719], [1.216, 0.671, -3.148], [3.67, 4.99, -3.719], [3.211, 7.494, -1.581], [4.917, 4.783, -0.657], [2.058, 4.263, 3.122], [-1.311, 4.091, 2.659], [0.332, 6.95, 2.095], [-3.073, 4.388, -1.646], [-1.103, 4.705, -4.337], [-1.416, 7.233, -2.253], [0.862, -6.373, 2.315], [0.324, -3.684, 4.157], [-3.684, -2.896, 1.423], [-6.216, -6.77, 2.796], [-3.213, -8.479, 3.4]],
 "displacements": [[0.038, 0.021, -0.074], [0.028, 0.039, -0.005], [0.0, -0.075, 0.031], [-0.028, -0.083, -0.021], [0.034, -0.04, 0.032], [-0.004, -0.023, -0.006], [-0.033, -0.046, 0.058], [-0.054, 0.037, -0.051], [0.042, 0.01, -0.08], [0.027, -0.042, -0.034], [-0.007, -0.062, -0.005], [0.036, 0.019, 0.0], [-0.013, -0.052, 0.038], [0.065, -0.054, 0.008], [0.023, 0.008, -0.048], [-0.018, 0.008, 0.067], [-0.011, -0.078, -0.041], [0.002, 0.077, 0.007], [-0.006, 0.034, 0.033], [-0.03, 0.021, -0.008], [0.002, -0.049, -0.023], [-0.056, -0.02, -0.051], [-0.014, -0.026, -0.019], [0.034, 0.018, 0.067], [-0.008, 0.036, 0.018], [0.036, 0.005, -0.012], [0.028, 0.025, 0.072], [0.029, -0.004, 0.05], [0.069, 0.028, -0.046], [-0.024, 0.005, -0.006], [0.003, -0.019, 0.004]],
 "forces": [[-0.0303, -0.0398, 0.0445], [0.0027, -0.0485, -0.019], [-0.0052, 0.0584, -0.0013], [0.0024, 0.0102, 0.0121], [-0.026, 0.0008, -0.0201], [-0.0092, 0.0254, 0.0128], [0.0098, 0.0086, -0.0263], [0.0294, -0.0141, 0.038], [-0.005, -0.0003, 0.0501], [-0.0023, 0.0198, 0.0065], [-0.0007, 0.024, -0.0065], [-0.0072, -0.0159, -0.0077], [0.0369, 0.0218, -0.0259], [-0.0057, 0.0244, -0.0033], [0.0015, -0.0003, 0.0002], [0.0025, -0.0089, -0.0186], [-0.0009, 0.002, 0.0074], [0.0008, -0.0059, -0.0102], [-0.0006, -0.0168, -0.0006], [0.0119, -0.0045, 0.0045], [-0.0001, -0.0012, 0.0089], [-0.0043, -0.0041, 0.0067], [0.0002, -0.0048, 0.0032], [-0.0102, -0.001, -0.0027], [-0.0006, -0.0064, -0.0197], [-0.0027, 0.0107, 0.0007], [0.005, -0.0046, -0.0077], [-0.0047, -0.0065, -0.0283], [0.002, -0.0124, 0.003], [0.0084, -0.0029, -0.0021], [0.0022, -0.0072, 0.0016]],
 "work": [[0.0026], [0.0009], [0.0022], [0.0006], [0.0008], [0.0003], [0.0011], [0.002], [0.0021], [0.0006], [0.0007], [0.0003], [0.0013], [0.0009], [0.0], [0.0007], [0.0002], [0.0003], [0.0003], [0.0002], [0.0001], [0.0], [0.0], [0.0003], [0.0003], [0.0], [0.0003], [0.0008], [0.0002], [0.0001], [-0.0001]]}

Sum of the work: 0.0199 hartree. Energy above the relaxed shape: 0.0199 hartree

OCC(=S)OCC1CC1

{"atoms": ["O", "C", "C", "S", "O", "C", "C", "C", "C", "H", "H", "H", "H", "H", "H", "H", "H", "H", "H"],
 "positions": [[-4.531, -6.323, 1.87], [-2.324, -4.616, 1.89], [-2.527, -2.118, 0.778], [-5.056, -1.727, -0.832], [-0.522, -1.046, 0.8], [-0.754, 1.789, -0.045], [2.046, 2.791, 0.067], [3.164, 4.515, -1.78], [3.993, 2.059, -1.56], [-5.394, -5.362, 0.967], [-0.661, -5.758, 1.285], [-2.035, -4.281, 3.907], [-0.944, 1.225, -2.3], [-1.993, 2.768, 0.493], [2.51, 2.913, 2.24], [4.146, 6.287, -1.066], [1.604, 4.993, -3.315], [5.813, 1.636, -0.816], [3.613, 0.665, -2.93]],
 "displacements": [[-0.212, 0.112, 0.03], [-0.055, 0.169, -0.144], [0.111, 0.185, 0.1], [0.15, -0.171, 0.022], [0.072, -0.153, -0.14], [-0.176, 0.199, 0.146], [0.067, 0.102, -0.148], [0.242, -0.059, -0.091], [-0.066, 0.081, 0.016], [0.197, 0.218, 0.127], [-0.097, -0.104, 0.029], [-0.15, 0.057, -0.109], [0.064, -0.175, -0.103], [0.081, 0.071, -0.197], [0.009, -0.094, 0.076], [0.118, 0.147, -0.066], [-0.101, -0.019, -0.048], [-0.131, -0.146, 0.01], [0.026, -0.007, 0.143]],
 "forces": [[0.1456, -0.0795, 0.1009], [0.0106, -0.0759, 0.0627], [-0.0909, -0.0973, -0.0293], [-0.0412, 0.035, -0.0208], [0.0938, 0.1329, 0.0239], [0.263, -0.1887, -0.1945], [-0.0773, -0.0073, 0.1335], [-0.0653, 0.1307, -0.0369], [0.0665, -0.0918, -0.0258], [-0.1392, 0.1064, -0.1201], [-0.0095, 0.0156, -0.0035], [0.0071, 0.0007, 0.0031], [-0.0084, 0.0284, 0.0539], [-0.1894, 0.1308, 0.0971], [-0.0007, 0.0065, -0.0463], [-0.0091, -0.0314, -0.0132], [0.0426, -0.0087, 0.0267], [0.011, 0.0034, 0.0107], [-0.0091, -0.0096, -0.0221]],
 "work": [[0.0184], [0.0112], [0.0155], [0.0063], [0.0085], [0.0561], [0.0128], [0.0101], [0.0061], [0.0097], [0.0004], [0.0007], [0.0055], [0.0126], [0.0021], [0.0024], [0.0027], [0.0009], [0.0017]]}

Sum of the work: 0.1837 hartree. Energy above the relaxed shape: 0.1751 hartree